Tautomers (computed, isolated molecules, 298.15 K, ±1.7 to 4 kJ/mol)

tautomer A: tautomer B | ΔH (A to B) (kJ/mol) | ΔG (A to B) (kJ/mol)
C=Cc1cccc(C(N)=O)c1-c1ccccc1: C=Cc1cccc(C(=N)O)c1-c1ccccc1 | 52.7 | 52.7
NC=COc1ccccc1: N=CCOc1ccccc1 | 3.6 | 4.1
CCC(CC1CC1)C(=O)NCCc1ccccc1: CCC(CC1CC1)=C(O)NCCc1ccccc1 | 119.9 | 120.1
CCC(CC1CC1)C(=O)NCCc1ccccc1: CCC(CC1CC1)C(O)=NCCc1ccccc1 | 67.5 | 67.0
C=CCCC(=O)C(=O)O: C=CCC=C(O)C(=O)O | 13.6 | 13.7
CN1CCC(C(C)(C)C)CC1=O: CN1CCC(C(C)(C)C)C=C1O | 97.8 | 100.1
Nc1nc(=O)[nH]cc1C1CCC1: N=c1[nH]c(O)ncc1C1CCC1 | 45.8 | 47.2
Nc1nc(=O)[nH]cc1C1CCC1: N=c1nc(O)[nH]cc1C1CCC1 | 63.2 | 64.2
Nc1nc(=O)[nH]cc1C1CCC1: Nc1[nH]c(=O)ncc1C1CCC1 | 33.8 | 33.6
Nc1nc(=O)[nH]cc1C1CCC1: N=c1[nH]c(=O)[nH]cc1C1CCC1 | 0.8 | 1.2
CSC(N)C(=O)NCNC(C)=O: CSC(N)C(O)=NCNC(C)=O | 45.9 | 49.2
CSC(N)C(=O)NCNC(C)=O: CSC(N)C(O)=NCN=C(C)O | 110.3 | 112.8
CSC(N)C(=O)NCNC(C)=O: C=C(O)NCNC(O)C(=N)SC | 187.5 | 193.3
CNc1[nH]c(NC(NC)[Si](C)(C)C)cc1C#CCCO: CN=C1N=C(NC(NC)[Si](C)(C)C)CC1C#CCCO | -35.0 | -31.0
CNc1[nH]c(NC(NC)[Si](C)(C)C)cc1C#CCCO: CNC1=NC(=NC(NC)[Si](C)(C)C)CC1C#CCCO | -22.6 | -22.4
CNc1[nH]c(NC(NC)[Si](C)(C)C)cc1C#CCCO: CNC1=C(C#CCCO)CC(NC(NC)[Si](C)(C)C)=N1 | -21.9 | -21.9
CNc1[nH]c(NC(NC)[Si](C)(C)C)cc1C#CCCO: CN=C1NC(=NC(NC)[Si](C)(C)C)CC1C#CCCO | -21.0 | -19.1